# Conformers of C/C(=C\CC#N)[Si](C)(C)C (computed, gas phase, atoms numbered as in the SMILES, hydrogens last, ±0.4 kJ/mol)

| conformer | shape | energy above the lowest (kJ/mol) |
| --- | --- | --- |
| 1 | C2-C3-C4-C5 124°; C1-C2-Si7-C8 -179° | 0.00 |
| 2 | C2-C3-C4-C5 -119°; C1-C2-Si7-C8 -177° | 0.03 |